Binding of pairs of molecules (computed, isolated molecules, best geometry found, against the relaxed molecules far apart, from a machine-learned potential, ±0.4 kJ/mol)

pair                                                    binding energy (kJ/mol)
dimethyl sulfide, CSC with naphthalene, c1ccc2ccccc2c1  19.3
chloromethane, CCl with urea, NC(N)=O                   23.8
C[C@@H](N)Cl with methyl formate, COC=O                 24.2
CNC(N)=S with fluoromethane, CF                         25.2
OC(O)CS with tetrahydrofuran, C1CCOC1                   29.4
NC(=O)NBr with acetaldehyde, CC=O                       37.2

13
CCl and NC(N)=O, binding energy 23.8 kJ/mol
C -2.0172 -1.3979 1.1634
Cl -2.8177 -0.0022 0.3814
H -2.5256 -2.2945 0.8306
H -0.9763 -1.3935 0.8593
H -2.1175 -1.2746 2.2349
N 2.4895 0.8247 -0.6670
C 1.2099 0.3468 -0.4786
N 0.2191 1.2051 -0.8788
O 0.9898 -0.7482 0.0054
H 3.1918 0.1111 -0.5863
H 2.6357 1.4805 -1.4134
H -0.7051 0.9550 -0.5639
H 0.4235 2.1878 -0.8869

18
C[C@@H](N)Cl and COC=O, binding energy 24.2 kJ/mol
C 1.4414 0.8957 2.9990
C 0.7162 0.5517 1.7229
N -0.3871 -0.2857 1.9298
Cl 0.2572 2.1923 0.9170
H 0.7621 1.3845 3.6962
H 1.8097 -0.0235 3.4519
H 2.2740 1.5644 2.8027
H 1.3730 0.1193 0.9760
H -1.0522 0.1076 2.5791
H -0.8395 -0.5436 1.0623
C -0.7782 -1.3547 -3.5936
O -0.7173 -0.0074 -3.1024
C -0.8072 0.1032 -1.7813
O -0.9293 -0.8240 -1.0202
H 0.0185 -1.9491 -3.1552
H -1.7365 -1.8004 -3.3421
H -0.6580 -1.2791 -4.6671
H -0.7470 1.1488 -1.4751